Calculated bond lengths and angles of CCC[C@@H](C)C[N+](=O)[O-] (gas phase, atoms numbered as in the SMILES, hydrogens last)

| bond | length (Å) |
| --- | --- |
| C1-C2 | 1.522 |
| C2-C3 | 1.523 |
| C3-C4 | 1.528 |
| C4-C5 | 1.523 |
| C4-C6 | 1.522 |
| C6-N7 | 1.493 |
| N7=O8 | 1.222 |
| N7-O9 | 1.222 |

| angle | value (degrees) |
| --- | --- |
| C1-C2-C3 | 111.8 |
| C2-C3-C4 | 114.2 |
| C3-C4-C5 | 112.6 |
| C3-C4-C6 | 107.9 |
| C5-C4-C6 | 110.8 |
| C4-C6-N7 | 110.5 |
| C6-N7-O8 | 118.0 |
| C6-N7-O9 | 116.8 |
| O8-N7-O9 | 125.2 |